**Bonds broken and formed, computed (gas phase, 298.15 K, bond dissociation enthalpies in kcal/mol, machine-learned potential, ±0.5 kcal/mol)**

COC1CCN(C(=O)O)CC1 + water (O) → hydrogen peroxide (OO) + COC1CCN(C=O)CC1
Broken: O-C in COC1CCN(C(=O)O)CC1 107.3, O-H in water (O) 118.6
Formed: O-O in hydrogen peroxide (OO) 50.1, C-H in COC1CCN(C=O)CC1 94.2
ΔH = 225.9 - 144.3 = 81.6 kcal/mol